Computed bond strengths (gas phase, 298.15 K, some bonds left out, machine-learned potential, ±0.5 kcal/mol):

**O=[N+]([O-])OCc1ccc(Cl)cc1**

{"bond": "C-H", "radicals_formed": "O=[N+]([O-])OCc1c[c]c(Cl)cc1 + [H]", "bond_dissociation_enthalpy_kcal_per_mol": 114.8}
{"bond": "C-H", "radicals_formed": "O=[N+]([O-])OCc1[c]cc(Cl)cc1 + [H]", "bond_dissociation_enthalpy_kcal_per_mol": 113.4}
{"bond": "C-C", "radicals_formed": "[CH2]O[N+](=O)[O-] + Clc1cc[c]cc1", "bond_dissociation_enthalpy_kcal_per_mol": 102.9}
{"bond": "C-Cl", "radicals_formed": "O=[N+]([O-])OCc1cc[c]cc1 + [Cl]", "bond_dissociation_enthalpy_kcal_per_mol": 96.9}
{"bond": "C-H", "radicals_formed": "O=[N+]([O-])O[CH]c1ccc(Cl)cc1 + [H]", "bond_dissociation_enthalpy_kcal_per_mol": 87.8}
{"bond": "C-O", "radicals_formed": "[O][N+](=O)[O-] + [CH2]c1ccc(Cl)cc1", "bond_dissociation_enthalpy_kcal_per_mol": 69.6}
{"bond": "N-O", "radicals_formed": "O=[N+][O-] + [O]Cc1ccc(Cl)cc1", "bond_dissociation_enthalpy_kcal_per_mol": 41.2}

**O=[N+]([O-])OCc1ccc(F)cc1**

{"bond": "C-F", "radicals_formed": "O=[N+]([O-])OCc1cc[c]cc1 + [F]", "bond_dissociation_enthalpy_kcal_per_mol": 126.6}
{"bond": "C-H", "radicals_formed": "O=[N+]([O-])OCc1c[c]c(F)cc1 + [H]", "bond_dissociation_enthalpy_kcal_per_mol": 115.5}
{"bond": "C-H", "radicals_formed": "O=[N+]([O-])OCc1[c]cc(F)cc1 + [H]", "bond_dissociation_enthalpy_kcal_per_mol": 113.5}
{"bond": "C-C", "radicals_formed": "[CH2]O[N+](=O)[O-] + Fc1cc[c]cc1", "bond_dissociation_enthalpy_kcal_per_mol": 103.2}
{"bond": "C-H", "radicals_formed": "O=[N+]([O-])O[CH]c1ccc(F)cc1 + [H]", "bond_dissociation_enthalpy_kcal_per_mol": 88.1}
{"bond": "C-O", "radicals_formed": "[O][N+](=O)[O-] + [CH2]c1ccc(F)cc1", "bond_dissociation_enthalpy_kcal_per_mol": 70.2}
{"bond": "N-O", "radicals_formed": "O=[N+][O-] + [O]Cc1ccc(F)cc1", "bond_dissociation_enthalpy_kcal_per_mol": 41.5}

**O=[N+]([O-])OCc1ccc([N+](=O)[O-])cc1**

{"bond": "C-H", "radicals_formed": "O=[N+]([O-])OCc1c[c]c([N+](=O)[O-])cc1 + [H]", "bond_dissociation_enthalpy_kcal_per_mol": 115.8}
{"bond": "C-H", "radicals_formed": "O=[N+]([O-])OCc1[c]cc([N+](=O)[O-])cc1 + [H]", "bond_dissociation_enthalpy_kcal_per_mol": 113.9}
{"bond": "C-C", "radicals_formed": "[CH2]O[N+](=O)[O-] + O=[N+]([O-])c1cc[c]cc1", "bond_dissociation_enthalpy_kcal_per_mol": 102.2}
{"bond": "C-N", "radicals_formed": "O=[N+]([O-])OCc1cc[c]cc1 + O=[N+][O-]", "bond_dissociation_enthalpy_kcal_per_mol": 72.9}
{"bond": "C-O", "radicals_formed": "[O][N+](=O)[O-] + [CH2]c1ccc([N+](=O)[O-])cc1", "bond_dissociation_enthalpy_kcal_per_mol": 68.2}
{"bond": "N-O", "radicals_formed": "O=[N+][O-] + [O]Cc1ccc([N+](=O)[O-])cc1", "bond_dissociation_enthalpy_kcal_per_mol": 40.5}